## Computed heats of reaction (isolated molecules, 298.15 K, ±0.9 kcal/mol)

reaction	type	ΔH (kcal/mol)
CC(C)N1c2ccc(OC(F)(F)F)c(F)c2CSC1NO + hydrogen peroxide, OO → CC(C)N1c2ccc(OC(F)(F)F)c(F)c2CS(=O)C1NO + water, O	oxidation of the sulfur atom with hydrogen peroxide	-51.5
CC(C)NC(=O)C1CC1C(C)(C)C + hydrogen, [H][H] → CC(C)NC(=O)CC(C)C(C)(C)C	opening of the three-membered ring with hydrogen	-31.3